**Conformers (computed, gas phase, atoms numbered as in the SMILES, hydrogens last, machine-learned potential, ±0.4 kJ/mol)**

**NC(=O)[C@H]1CCN([N+](=O)[O-])C(=O)C1**

conformer	shape	energy above the lowest (kJ/mol)
1	H14-N1-C2-O3 -1°; N1-C2-C4-C5 -123°; C6-N7-N8-O9 -165°	0.0
2	H14-N1-C2-O3 -3°; N1-C2-C4-C5 113°; C6-N7-N8-O9 164°	0.3
3	H14-N1-C2-O3 -172°; N1-C2-C4-C5 96°; C6-N7-N8-O9 -164°	1.0

**CC(C)c1cncs1**

conformer	shape	energy above the lowest (kJ/mol)
1	C1-C2-C4-C5 -119°	0.0
2	C1-C2-C4-C5 61°	4.8